# Heats of reaction, computed (gas phase, 298.15 K, ±0.7 kcal/mol)

reaction	type	reaction enthalpy (kcal/mol)	Gibbs energy of reaction (kcal/mol)
COCC(N)(C#N)c1ccc(N)cc1 + nitric acid, O[N+](=O)[O-] ⇌ COCC(N)(C#N)c1ccc(N)c([N+](=O)[O-])c1 + water, O	nitration of the aromatic ring with nitric acid	-30.2	-28.5
COCC(N)(C#N)c1ccc(N)cc1 + chlorine, ClCl ⇌ COC(Cl)C(N)(C#N)c1ccc(N)cc1 + hydrogen chloride, Cl	chlorination of a saturated carbon	-31.8	-30.8
COCC(N)(C#N)c1ccc(N)cc1 + nitric acid, O[N+](=O)[O-] ⇌ COCC(N)(C#N)c1ccc(N)cc1[N+](=O)[O-] + water, O	nitration of the aromatic ring with nitric acid	-24.2	-22.3
COCC(N)(C#N)c1ccc(N)cc1 + chlorine, ClCl ⇌ COCC(N)(C#N)c1ccc(N)c(Cl)c1 + hydrogen chloride, Cl	chlorination of the aromatic ring	-30.1	-29.3
NC(=O)C1SCCC1O ⇌ NC(=O)C1=CCCS1 + water, O	loss of water	10.5	-1.4
NC(=O)C1SCCC1O + hydrogen peroxide, OO ⇌ NC(=O)C1C(O)CCS1=O + water, O	oxidation of the sulfur atom with hydrogen peroxide	-51.7	-50.4
NC(=O)C1SCCC1O ⇌ NC(=O)C1C=CCS1 + water, O	loss of water	11.5	-0.6
NC(=O)C1SCCC1O + chlorine, ClCl ⇌ NC(=O)C1SCCC1(O)Cl + hydrogen chloride, Cl	chlorination of a saturated carbon	-33.4	-32.6